**Isomers (calculated, isolated molecules, 298.15 K)**

C6H11NO2 (±0.018 eV)

isomer	ΔH relative to the lowest isomer listed (eV)
C=C[C@H](CN)OC(C)=O	0.000
C=CCOC(=O)CCN	0.118
C=C[C@H](CO)OC(C)=N	0.552
C=C[C@H](OC)OC(C)=N	0.858
C=C[C@H](COC)OC=N	1.339

C14H17F2N3O4S (±0.04 eV)

isomer	ΔH relative to the lowest isomer listed (eV)
CSC(F)(F)c1nc(CO)n(COc2cc(CO)cc(CO)c2)n1	0.000
C#C[C@H]1[C@H]2[C@H](S(N)(=O)=O)O[C@@]2(NC(=O)[C@@H]2CC[C@H]3N[C@H]32)[C@H]1C(F)F	2.533

C8H17PS (±0.009 eV)

isomer	ΔH relative to the lowest isomer listed (eV)
C[C@H]1CSCC[C@H]1P(C)C	0.000
C[C@H]1CSCC[C@@H]1P(C)C	0.030

C9H10ClNO3S (±0.011 eV)

isomer	ΔH relative to the lowest isomer listed (eV)
C[S@](=O)N[C@@H](C(=O)O)c1ccc(Cl)cc1	0.000
C[S@](=O)N[C@H](C(=O)O)c1ccc(Cl)cc1	0.067